Reaction thermochemistry (computed, gas phase, 298.15 K, from a machine-learned potential, ±0.03 eV)

| reaction | type | reaction enthalpy (eV) | Gibbs energy of reaction (eV) |
| --- | --- | --- | --- |
| CC(=O)c1cccnn1 + [H][H] (hydrogen) → CC(O)c1cccnn1 | hydrogenation of the C=O bond | -0.622 | -0.222 |
| CC(=O)c1cccnn1 + C#N (hydrogen cyanide) → CC(O)(C#N)c1cccnn1 | addition of hydrogen cyanide to the carbonyl group | -0.403 | 0.108 |